Bonds broken and formed (computed, gas phase, 298.15 K, bond dissociation enthalpies in kJ/mol, machine-learned potential, ±2 kJ/mol)

C=CCC(NC(=C)C)C(=O)O + hydrogen fluoride (F) -> C=CF + C=C(C)NC(C)C(=O)O: ΔH 46.6 kJ/mol
  broken: C-C in C=CCC(NC(=C)C)C(=O)O 423.9, F-H in hydrogen fluoride (F) 570.3
  formed: C-F in C=CF 519.4, C-H in C=C(C)NC(C)C(=O)O 428.2